# Computed tautomeric equilibria (isolated molecules, 298.15 K, machine-learned potential, ±0.6 kcal/mol)

tautomer A                    tautomer B                    ΔH (A to B) (kcal/mol)  ΔG (A to B) (kcal/mol)  B at equilibrium (%)
CC(C)=C1C=CC(CC#N)=N1         C=C(C)c1ccc(CC#N)[nH]1        -4.4                    -4.1                    >99
CC(O)=C1CCN(F)CC1             CC(=O)C1CCN(F)CC1             -10.1                   -9.6                    >99
C=C(O)C1CCN(F)CC1             CC(=O)C1CCN(F)CC1             -9.9                    -10.2                   >99
OCC(O)=C(O)c1ccc(F)cc1        O=CC(O)C(O)c1ccc(F)cc1        -4.9                    -4.8                    >99
O=C(c1ccc(F)cc1)C(O)CO        O=CC(O)C(O)c1ccc(F)cc1        4.7                     4.7                     <1
OC=C(O)C(O)c1ccc(F)cc1        O=CC(O)C(O)c1ccc(F)cc1        -6.9                    -6.4                    >99
O=C(CO)C(O)c1ccc(F)cc1        O=CC(O)C(O)c1ccc(F)cc1        2.0                     2.7                     1
C=C(O)OCOC(=O)c1cccc(Cl)c1    CC(=O)OCOC(=O)c1cccc(Cl)c1    -25.3                   -26.5                   >99
CC=C1NC=CC=C1C1CC1            CCc1ncccc1C1CC1               -19.8                   -19.6                   >99
O=CC(O)OCc1ccccc1             O=C(CO)OCc1ccccc1             -18.0                   -18.0                   >99
OC=C(O)OCc1ccccc1             O=C(CO)OCc1ccccc1             -27.3                   -27.4                   >99
NCCNC=C(O)O                   NCCNCC(=O)O                   -22.4                   -22.7                   >99
C=C(O)C(CC)=NC                CCC(=NC)C(C)=O                -6.2                    -7.6                    >99
COC(=O)C=C(O)c1cccc(C2CC2)c1  COC(=O)CC(=O)c1cccc(C2CC2)c1  1.3                     0.6                     26
C=c1cnc(=C(O)O)nc1            Cc1cnc(C(=O)O)nc1             -28.9                   -30.5                   >99
N=C(O)N1CCC(c2ccccc2)C1       NC(=O)N1CCC(c2ccccc2)C1       -14.9                   -14.3                   >99
S=C1CNC(=Cc2ccccc2)N1         Sc1c[nH]c(Cc2ccccc2)n1        -9.0                    -9.8                    >99
SC1=CNC(=Cc2ccccc2)N1         Sc1c[nH]c(Cc2ccccc2)n1        -21.6                   -21.8                   >99
Sc1cnc(Cc2ccccc2)[nH]1        Sc1c[nH]c(Cc2ccccc2)n1        0.4                     0.2                     43
S=C1CN=C(Cc2ccccc2)N1         Sc1c[nH]c(Cc2ccccc2)n1        -1.8                    -2.5                    98